Acidities of C#CC1CN(c2ccccc2)CCO1 (computed, gas phase, 298.15 K, machine-learned potential, ±2 kJ/mol)

ion formed	atom	deprotonation enthalpy (kJ/mol)
[C-]#CC1CN(c2ccccc2)CCO1	C	1555.6